Computed conformers (isolated molecules, atoms numbered as in the SMILES, hydrogens last, ±0.1 kcal/mol)

C=CCCC(C)(OC)OC

| conformer | shape | ΔE (kcal/mol) |
| --- | --- | --- |
| 1 | C1-C2-C3-C4 -118°; C2-C3-C4-C5 -174°; C3-C4-C5-C6 -65°; C4-C5-O7-C8 58°; C4-C5-O9-C10 178° | 0.00 |
| 2 | C1-C2-C3-C4 -133°; C2-C3-C4-C5 59°; C3-C4-C5-C6 47°; C4-C5-O7-C8 57°; C4-C5-O9-C10 175° | 1.21 |
| 3 | C1-C2-C3-C4 -132°; C2-C3-C4-C5 85°; C3-C4-C5-C6 -57°; C4-C5-O7-C8 -178°; C4-C5-O9-C10 -57° | 1.64 |
| 4 | C1-C2-C3-C4 120°; C2-C3-C4-C5 97°; C3-C4-C5-C6 -64°; C4-C5-O7-C8 179°; C4-C5-O9-C10 55° | 1.78 |
| 5 | C1-C2-C3-C4 -130°; C2-C3-C4-C5 61°; C3-C4-C5-C6 48°; C4-C5-O7-C8 -179°; C4-C5-O9-C10 -60° | 2.03 |

C1N[C@H]2O[C@H](Sc3nnn[nH]3)CC[C@H]2CS1

| conformer | shape | ΔE (kcal/mol) |
| --- | --- | --- |
| 1 | O4-C5-S6-C7 68°; C5-S6-C7-N8 156°; O4 on C3 equatorial; C13 on C14 axial; N2 on C3 axial; S6 on C5 equatorial; C15 on C14 equatorial; hydrogen bond N11-H···O4 2.18 Å | 0.00 |
| 2 | O4-C5-S6-C7 -63°; C5-S6-C7-N8 -132°; O4 on C3 equatorial; C13 on C14 axial; N2 on C3 axial; S6 on C5 equatorial; C15 on C14 equatorial; hydrogen bond N11-H···O4 2.22 Å | 1.71 |
| 3 | O4-C5-S6-C7 61°; C5-S6-C7-N8 152°; hydrogen bond N11-H···O4 2.09 Å | 1.92 |